**Bond lengths and angles, computed (gas phase, atoms numbered as in the SMILES, hydrogens last)**

N[C@@H](CC(F)F)C(=O)O

{"bond": "N1-C2", "length_angstrom": 1.450}
{"bond": "C2-C3", "length_angstrom": 1.529}
{"bond": "C3-C4", "length_angstrom": 1.504}
{"bond": "C4-F5", "length_angstrom": 1.360}
{"bond": "C4-F6", "length_angstrom": 1.363}
{"bond": "C2-C7", "length_angstrom": 1.519}
{"bond": "C7=O8", "length_angstrom": 1.202}
{"bond": "C7-O9", "length_angstrom": 1.346}
{"bond": "N1-H10", "length_angstrom": 1.013}
{"bond": "N1-H11", "length_angstrom": 1.011}
{"bond": "C2-H12", "length_angstrom": 1.090}
{"bond": "C3-H13", "length_angstrom": 1.091}
{"bond": "C3-H14", "length_angstrom": 1.089}
{"bond": "C4-H15", "length_angstrom": 1.086}
{"bond": "O9-H16", "length_angstrom": 0.966}

{"angle": "N1-C2-C3", "value_degrees": 109.9}
{"angle": "N1-C2-C7", "value_degrees": 113.1}
{"angle": "C3-C2-C7", "value_degrees": 108.6}
{"angle": "C2-C3-C4", "value_degrees": 111.2}
{"angle": "C3-C4-F5", "value_degrees": 109.4}
{"angle": "C3-C4-F6", "value_degrees": 109.6}
{"angle": "F5-C4-F6", "value_degrees": 106.9}
{"angle": "C2-C7-O8", "value_degrees": 124.9}
{"angle": "C2-C7-O9", "value_degrees": 111.9}
{"angle": "O8-C7-O9", "value_degrees": 123.2}

N[C@@](Br)(Oc1nnsn1)SCCc1ccc2ccccc2c1

{"bond": "N1-C2", "length_angstrom": 1.400}
{"bond": "C2-Br3", "length_angstrom": 2.022}
{"bond": "C2-O4", "length_angstrom": 1.414}
{"bond": "O4-C5", "length_angstrom": 1.346}
{"bond": "C5:N6", "length_angstrom": 1.372}
{"bond": "N6:N7", "length_angstrom": 1.292}
{"bond": "N7:S8", "length_angstrom": 1.654}
{"bond": "S8:N9", "length_angstrom": 1.620}
{"bond": "C2-S10", "length_angstrom": 1.797}
{"bond": "S10-C11", "length_angstrom": 1.813}
{"bond": "C11-C12", "length_angstrom": 1.530}
{"bond": "C12-C13", "length_angstrom": 1.502}
{"bond": "C13:C14", "length_angstrom": 1.418}
{"bond": "C14:C15", "length_angstrom": 1.369}
{"bond": "C15:C16", "length_angstrom": 1.417}
{"bond": "C16:C17", "length_angstrom": 1.416}
{"bond": "C17:C18", "length_angstrom": 1.372}
{"bond": "C18:C19", "length_angstrom": 1.413}
{"bond": "C19:C20", "length_angstrom": 1.372}
{"bond": "C20:C21", "length_angstrom": 1.417}
{"bond": "C21:C22", "length_angstrom": 1.417}
{"bond": "N9:C5", "length_angstrom": 1.309}
{"bond": "C22:C13", "length_angstrom": 1.372}
{"bond": "C21:C16", "length_angstrom": 1.418}
{"bond": "N1-H23", "length_angstrom": 1.009}
{"bond": "N1-H24", "length_angstrom": 1.011}
{"bond": "C11-H25", "length_angstrom": 1.089}
{"bond": "C11-H26", "length_angstrom": 1.088}
{"bond": "C12-H27", "length_angstrom": 1.091}
{"bond": "C12-H28", "length_angstrom": 1.093}
{"bond": "C14-H29", "length_angstrom": 1.083}
{"bond": "C15-H30", "length_angstrom": 1.082}
{"bond": "C17-H31", "length_angstrom": 1.082}
{"bond": "C18-H32", "length_angstrom": 1.081}
{"bond": "C19-H33", "length_angstrom": 1.081}
{"bond": "C20-H34", "length_angstrom": 1.082}
{"bond": "C22-H35", "length_angstrom": 1.083}

{"angle": "N1-C2-Br3", "value_degrees": 112.0}
{"angle": "N1-C2-O4", "value_degrees": 110.9}
{"angle": "N1-C2-S10", "value_degrees": 108.5}
{"angle": "Br3-C2-O4", "value_degrees": 99.7}
{"angle": "Br3-C2-S10", "value_degrees": 110.3}
{"angle": "O4-C2-S10", "value_degrees": 115.2}
{"angle": "C2-O4-C5", "value_degrees": 119.8}
{"angle": "O4-C5-N6", "value_degrees": 114.3}
{"angle": "O4-C5-N9", "value_degrees": 127.2}
{"angle": "N6-C5-N9", "value_degrees": 118.6}
{"angle": "C5-N6-N7", "value_degrees": 110.3}
{"angle": "N6-N7-S8", "value_degrees": 109.4}
{"angle": "N7-S8-N9", "value_degrees": 96.7}
{"angle": "S8-N9-C5", "value_degrees": 105.1}

CC(=O)OCNC(=O)OCC=O

{"bond": "C1-C2", "length_angstrom": 1.496}
{"bond": "C2=O3", "length_angstrom": 1.207}
{"bond": "C2-O4", "length_angstrom": 1.347}
{"bond": "O4-C5", "length_angstrom": 1.439}
{"bond": "C5-N6", "length_angstrom": 1.420}
{"bond": "N6-C7", "length_angstrom": 1.359}
{"bond": "C7=O8", "length_angstrom": 1.207}
{"bond": "C7-O9", "length_angstrom": 1.352}
{"bond": "O9-C10", "length_angstrom": 1.426}
{"bond": "C10-C11", "length_angstrom": 1.513}
{"bond": "C11=O12", "length_angstrom": 1.203}
{"bond": "C1-H13", "length_angstrom": 1.088}
{"bond": "C1-H14", "length_angstrom": 1.087}
{"bond": "C1-H15", "length_angstrom": 1.084}
{"bond": "C5-H16", "length_angstrom": 1.083}
{"bond": "C5-H17", "length_angstrom": 1.085}
{"bond": "N6-H18", "length_angstrom": 1.005}
{"bond": "C10-H19", "length_angstrom": 1.088}
{"bond": "C10-H20", "length_angstrom": 1.087}
{"bond": "C11-H21", "length_angstrom": 1.103}

{"angle": "C1-C2-O3", "value_degrees": 125.6}
{"angle": "C1-C2-O4", "value_degrees": 111.5}
{"angle": "O3-C2-O4", "value_degrees": 122.9}
{"angle": "C2-O4-C5", "value_degrees": 114.0}
{"angle": "O4-C5-N6", "value_degrees": 112.9}
{"angle": "C5-N6-C7", "value_degrees": 120.4}
{"angle": "N6-C7-O8", "value_degrees": 125.9}
{"angle": "N6-C7-O9", "value_degrees": 110.3}
{"angle": "O8-C7-O9", "value_degrees": 123.8}
{"angle": "C7-O9-C10", "value_degrees": 113.2}
{"angle": "O9-C10-C11", "value_degrees": 112.1}
{"angle": "C10-C11-O12", "value_degrees": 122.0}

NCC(=O)Nc1noc(F)n1

{"bond": "N1-C2", "length_angstrom": 1.459}
{"bond": "C2-C3", "length_angstrom": 1.522}
{"bond": "C3=O4", "length_angstrom": 1.206}
{"bond": "C3-N5", "length_angstrom": 1.375}
{"bond": "N5-C6", "length_angstrom": 1.369}
{"bond": "C6:N7", "length_angstrom": 1.311}
{"bond": "N7:O8", "length_angstrom": 1.432}
{"bond": "O8:C9", "length_angstrom": 1.311}
{"bond": "C9-F10", "length_angstrom": 1.293}
{"bond": "C9:N11", "length_angstrom": 1.282}
{"bond": "N11:C6", "length_angstrom": 1.380}
{"bond": "N1-H12", "length_angstrom": 1.010}
{"bond": "N1-H13", "length_angstrom": 1.009}
{"bond": "C2-H14", "length_angstrom": 1.090}
{"bond": "C2-H15", "length_angstrom": 1.090}
{"bond": "N5-H16", "length_angstrom": 1.011}

{"angle": "N1-C2-C3", "value_degrees": 113.0}
{"angle": "C2-C3-O4", "value_degrees": 122.3}
{"angle": "C2-C3-N5", "value_degrees": 113.1}
{"angle": "O4-C3-N5", "value_degrees": 124.6}
{"angle": "C3-N5-C6", "value_degrees": 126.5}
{"angle": "N5-C6-N7", "value_degrees": 125.6}
{"angle": "N5-C6-N11", "value_degrees": 118.2}
{"angle": "N7-C6-N11", "value_degrees": 116.3}
{"angle": "C6-N7-O8", "value_degrees": 101.6}
{"angle": "N7-O8-C9", "value_degrees": 105.0}
{"angle": "O8-C9-F10", "value_degrees": 116.2}
{"angle": "O8-C9-N11", "value_degrees": 117.4}
{"angle": "F10-C9-N11", "value_degrees": 126.4}
{"angle": "C9-N11-C6", "value_degrees": 99.7}

FCC1=C[C@@H](OC(F)(F)F)C1

{"bond": "F1-C2", "length_angstrom": 1.381}
{"bond": "C2-C3", "length_angstrom": 1.479}
{"bond": "C3=C4", "length_angstrom": 1.340}
{"bond": "C4-C5", "length_angstrom": 1.500}
{"bond": "C5-O6", "length_angstrom": 1.436}
{"bond": "O6-C7", "length_angstrom": 1.337}
{"bond": "C7-F8", "length_angstrom": 1.341}
{"bond": "C7-F9", "length_angstrom": 1.320}
{"bond": "C7-F10", "length_angstrom": 1.339}
{"bond": "C5-C11", "length_angstrom": 1.558}
{"bond": "C11-C3", "length_angstrom": 1.516}
{"bond": "C2-H12", "length_angstrom": 1.091}
{"bond": "C2-H13", "length_angstrom": 1.092}
{"bond": "C4-H14", "length_angstrom": 1.078}
{"bond": "C5-H15", "length_angstrom": 1.089}
{"bond": "C11-H16", "length_angstrom": 1.090}
{"bond": "C11-H17", "length_angstrom": 1.088}

{"angle": "F1-C2-C3", "value_degrees": 110.3}
{"angle": "C2-C3-C4", "value_degrees": 134.0}
{"angle": "C2-C3-C11", "value_degrees": 131.0}
{"angle": "C4-C3-C11", "value_degrees": 95.0}
{"angle": "C3-C4-C5", "value_degrees": 93.2}
{"angle": "C4-C5-O6", "value_degrees": 112.7}
{"angle": "C4-C5-C11", "value_degrees": 87.2}
{"angle": "O6-C5-C11", "value_degrees": 115.8}
{"angle": "C5-O6-C7", "value_degrees": 115.1}
{"angle": "O6-C7-F8", "value_degrees": 112.6}
{"angle": "O6-C7-F9", "value_degrees": 108.6}
{"angle": "O6-C7-F10", "value_degrees": 112.7}
{"angle": "F8-C7-F9", "value_degrees": 108.3}
{"angle": "F8-C7-F10", "value_degrees": 106.3}